Computed isomers (isolated molecules, 298.15 K):

C7H13NO (±1.7 kJ/mol):

isomer,enthalpy above the lowest of these (kJ/mol)
CCC[C@H](N=O)C1CC1,304.9
COC[C@H]1N[C@@H]1C1CC1,254.5
C=C(C)N1C[C@H]1COC,228.5
C=CC/C(CCC)=N\O,206.8
C=CC/C=C/OCCN,177.7
C=C(CN)CO/C=C/C,172.6
O/N=C/C1CCCCC1,138.6
N[C@H]1CC[C@H]([C@H]2CO2)C1,130.9
C1C[C@H]2COCN[C@H]2C1,59.7
CCC(=O)/N=C/C(C)C,25.2
CC/C=C(/C)NC(C)=O,4.9
C=CCC[C@H](C)C(N)=O,0.0

C13H19P (±1 kJ/mol):

isomer,enthalpy above the lowest of these (kJ/mol)
CC(C)/C=C\c1cccc(P(C)C)c1,5.6
CC(C)/C=C/c1cccc(P(C)C)c1,0.0

C11H12N6O4 (±1.3 kJ/mol):

isomer,enthalpy above the lowest of these (kJ/mol)
O=C(CN[C@H](/C=N/O)c1ccccc1NO)c1nnno1,0.4
O=C(CN[C@H](/C=N\O)c1ccccc1NO)c1nnno1,0.0

C20H32N2OSi (±1.4 kJ/mol):

isomer,enthalpy above the lowest of these (kJ/mol)
C#C[C@]1([Si](C)(C)C)CCC[C@H](NC[C@H]2Cc3cc[nH]c3C2)CCO1,6.7
C#C[C@]1([Si](C)(C)C)CCC[C@H](NC[C@@H]2Cc3cc[nH]c3C2)CCO1,3.3
C#C[C@]1([Si](C)(C)C)CCC[C@@H](NC[C@H]2Cc3cc[nH]c3C2)CCO1,2.2
C#C[C@]1([Si](C)(C)C)CCC[C@@H](NC[C@@H]2Cc3cc[nH]c3C2)CCO1,0.0

C6H2F6O2 (±3 kJ/mol):

isomer,enthalpy above the lowest of these (kJ/mol)
FC(F)(F)Oc1ccc(C(F)(F)F)o1,9.0
FC(F)(F)Oc1cc(C(F)(F)F)co1,0.0

C7H9NS (±0.8 kJ/mol):

isomer,enthalpy above the lowest of these (kJ/mol)
CC/N=C\c1cccs1,17.6
CC/N=C/c1cccs1,0.0

C4H8OS (±1.2 kJ/mol):

isomer,enthalpy above the lowest of these (kJ/mol)
C[S@](=O)C1CC1,176.5
CO[C@H]1C[C@@H]1S,171.9
CS[C@H]1CCO1,144.0
CS[C@H]1O[C@@H]1C,138.6
COC[C@H]1CS1,137.6
CC[C@H]1O[C@@H]1S,136.7
OC[C@H]1C[C@@H]1S,128.9
O[C@H]1CC[C@H]1S,100.8
OCC[C@H]1CS1,93.3
S[C@H]1CCCO1,60.1
C[C@H](C=O)CS,47.3
CCC(=O)SC,0.0

C6H10O2 (±1.5 kJ/mol):

isomer,enthalpy above the lowest of these (kJ/mol)
C=CCC[C@H](O)C=O,108.0
O=C1CC[C@H]1CCO,100.6
CC/C=C(\O)CC=O,86.9
C=C(C)[C@H](C)C(=O)O,0.0